Reaction energies, calculated (gas phase, 298.15 K, machine-learned potential, ±4 kJ/mol):

reaction	ΔH (kJ/mol)	ΔG (kJ/mol)
ClCCc1cccc(Cc2ccccc2)c1 ⇌ C=Cc1cccc(Cc2ccccc2)c1 + Cl (hydrogen chloride)	54.6	9.9
ClCCc1cccc(Cc2ccccc2)c1 + ClCl (chlorine) ⇌ ClCCc1cccc(C(Cl)c2ccccc2)c1 + Cl (hydrogen chloride)	-117.0	-113.6
ClCCc1cccc(Cc2ccccc2)c1 + ClCl (chlorine) ⇌ ClCC(Cl)c1cccc(Cc2ccccc2)c1 + Cl (hydrogen chloride)	-120.9	-115.8
ClCCc1cccc(Cc2ccccc2)c1 + O (water) ⇌ OCCc1cccc(Cc2ccccc2)c1 + Cl (hydrogen chloride)	21.6	25.3